A relaxed molecule: calculated positions (Å); atoms in the order of the SMILES, hydrogens last

# N#C[C@H]1C(=O)NC(=O)[C@H]1c1ccncc1

atom x y z
N1 -0.295 -0.434 3.092
C2 0.392 -0.682 2.197
C3 1.266 -0.965 1.067
C4 1.015 -2.352 0.456
O5 0.785 -3.373 1.038
N6 1.163 -2.200 -0.909
C7 1.334 -0.893 -1.341
O8 1.544 -0.557 -2.473
C9 1.167 0.018 -0.125
C10 -0.144 0.758 -0.213
C11 -1.353 0.087 -0.373
C12 -2.527 0.826 -0.431
N13 -2.572 2.157 -0.342
C14 -1.410 2.790 -0.187
C15 -0.181 2.143 -0.118
H16 2.294 -0.991 1.435
H17 1.150 -2.984 -1.542
H18 1.984 0.735 -0.116
H19 -1.400 -0.992 -0.451
H20 -3.478 0.323 -0.555
H21 -1.461 3.868 -0.112
H22 0.729 2.714 0.007

Angles: N1–C2–C3 179°, C2–C3–C4 113°, C2–C3–C9 116°, C4–C3–C9 105°, C3–C4–O5 127°, C3–C4–N6 106°, O5–C4–N6 126°, C4–N6–C7 115°, N6–C7–O8 125°, N6–C7–C9 107°, O8–C7–C9 127°, C3–C9–C7 103°, C3–C9–C10 114°, C7–C9–C10 110°, C9–C10–C11 122°, C9–C10–C15 121°, C11–C10–C15 118°, C10–C11–C12 119°, C11–C12–N13 124°, C12–N13–C14 117°, N13–C14–C15 124°, C10–C15–C14 119°